## Vibrations of Cc1ccc(CC(=O)SCc2cccs2)cc1, C14H14OS2, calculated (isolated molecules, harmonic)

Frequencies (harmonic, cm-1): 13, 16, 27, 33, 41, 62, 88, 128, 160, 180, 245, 280, 304, 327, 369, 393, 412, 450, 488, 499, 512, 566, 603, 614, 650, 670, 686, 711, 724, 737, 763, 778, 827, 840, 851, 855, 866, 880, 913, 947, 961, 985, 1011, 1041, 1060, 1062, 1065, 1097, 1132, 1150, 1204, 1212, 1220, 1225, 1244, 1274, 1289, 1300, 1328, 1352, 1397, 1418, 1445, 1448, 1477, 1478, 1497, 1502, 1554, 1575, 1624, 1664, 1735, 3038, 3060, 3076, 3105, 3120, 3127, 3138, 3168, 3171, 3185, 3189, 3204, 3223, 3253
Zero-point energy: 637.6 kJ/mol
Entropy at 298.15 K (vibrations below 60 cm^-1 counted as 60): 554.0 J/(mol K)
Rotational constants (GHz): 0.532, 0.274, 0.216